## Acidities (calculated, gas phase, 298.15 K, from a machine-learned potential, ±0.5 kcal/mol)

### COC1CSC(NN)C1

ion formed: atom, deprotonation enthalpy (kcal/mol)
COC1CSC(N[NH-])C1: N, 388.4

### COC(=O)[SiH2]CC(N)=O

COC(=O)[SiH2][CH-]C(N)=O: C, 356.8

### Cc1c[nH]c(-c2ccccc2)n1

Cc1c[n-]c(-c2ccccc2)n1: N, 342.7

### CC(=O)CC(=O)NCF

CC(=O)[CH-]C(=O)NCF: C, 334.3
CC(=O)CC(=O)[N-]CF: N, 345.8
[CH2-]C(=O)CC(=O)NCF: C, 347.5

### C[Si](C)(CCl)c1cc(NO)c2ccccc2c1

C[Si](C)(CCl)c1cc([N-]O)c2ccccc2c1: N, 343.4
C[Si](C)(CCl)c1cc(N[O-])c2ccccc2c1: O, 349.2

### CC1OC1c1ccc(N)cc1

CC1OC1c1ccc([NH-])cc1: N, 362.9

### CC(=O)COCCN

[CH2-]C(=O)COCCN: C, 359.4
CC(=O)[CH-]OCCN: C, 359.7
CC(=O)COCC[NH-]: N, 386.5